Conformers (computed, gas phase, atoms numbered as in the SMILES, hydrogens last, from a machine-learned potential, ±0.1 kcal/mol)

O/C=C/C=C\[C@@H]1CO1:

| conformer | shape | ΔE (kcal/mol) |
| --- | --- | --- |
| 1 | H9-O1-C2-C3 0°; C2-C3-C4-C5 179°; C4-C5-C6-C7 -150° | 0.00 |
| 2 | H9-O1-C2-C3 1°; C2-C3-C4-C5 179°; C4-C5-C6-C7 77° | 0.51 |
| 3 | H9-O1-C2-C3 180°; C2-C3-C4-C5 180°; C4-C5-C6-C7 -87° | 2.56 |
| 4 | H9-O1-C2-C3 -2°; C2-C3-C4-C5 -36°; C4-C5-C6-C7 171° | 2.89 |
| 5 | H9-O1-C2-C3 -179°; C2-C3-C4-C5 178°; C4-C5-C6-C7 135° | 3.23 |

O/C=C\C=C/[C@@H]1CO1:

| conformer | shape | ΔE (kcal/mol) |
| --- | --- | --- |
| 1 | H9-O1-C2-C3 2°; C2-C3-C4-C5 -49°; C4-C5-C6-C7 -177°; hydrogen bond O1-H···O8 2.30 Å | 0.00 |
| 2 | H9-O1-C2-C3 4°; C2-C3-C4-C5 51°; C4-C5-C6-C7 -140° | 0.11 |
| 3 | H9-O1-C2-C3 -1°; C2-C3-C4-C5 178°; C4-C5-C6-C7 -150° | 0.19 |
| 4 | H9-O1-C2-C3 0°; C2-C3-C4-C5 -178°; C4-C5-C6-C7 58° | 1.44 |
| 5 | H9-O1-C2-C3 -179°; C2-C3-C4-C5 180°; C4-C5-C6-C7 -88° | 2.11 |

O/C=C\C=C\[C@@H]1CO1:

| conformer | shape | ΔE (kcal/mol) |
| --- | --- | --- |
| 1 | H9-O1-C2-C3 0°; C2-C3-C4-C5 -180°; C4-C5-C6-C7 -154° | 0.00 |
| 2 | H9-O1-C2-C3 2°; C2-C3-C4-C5 -179°; C4-C5-C6-C7 69° | 0.05 |
| 3 | H9-O1-C2-C3 180°; C2-C3-C4-C5 -180°; C4-C5-C6-C7 -152° | 0.07 |
| 4 | H9-O1-C2-C3 179°; C2-C3-C4-C5 180°; C4-C5-C6-C7 67° | 1.06 |
| 5 | H9-O1-C2-C3 -7°; C2-C3-C4-C5 -39°; C4-C5-C6-C7 68° | 1.76 |

O/C=C/C=C/c1ccc(Cl)cc1:

| conformer | shape | ΔE (kcal/mol) |
| --- | --- | --- |
| 1 | H13-O1-C2-C3 0°; C2-C3-C4-C5 -180°; C4-C5-C6-C7 6° | 0.00 |
| 2 | H13-O1-C2-C3 -180°; C2-C3-C4-C5 -180°; C4-C5-C6-C7 177° | 0.94 |
| 3 | H13-O1-C2-C3 3°; C2-C3-C4-C5 35°; C4-C5-C6-C7 -164° | 3.08 |
| 4 | H13-O1-C2-C3 171°; C2-C3-C4-C5 -35°; C4-C5-C6-C7 164° | 4.02 |

O/C=C/C=C\c1ccc(Cl)cc1:

| conformer | shape | ΔE (kcal/mol) |
| --- | --- | --- |
| 1 | H13-O1-C2-C3 -1°; C2-C3-C4-C5 177°; C4-C5-C6-C7 141° | 0.00 |
| 2 | H13-O1-C2-C3 -179°; C2-C3-C4-C5 177°; C4-C5-C6-C7 144° | 1.09 |
| 3 | H13-O1-C2-C3 1°; C2-C3-C4-C5 38°; C4-C5-C6-C7 45° | 4.09 |
| 4 | H13-O1-C2-C3 -178°; C2-C3-C4-C5 39°; C4-C5-C6-C7 45° | 4.68 |

O/C=C/C=C\c1ccccc1:

| conformer | shape | ΔE (kcal/mol) |
| --- | --- | --- |
| 1 | H12-O1-C2-C3 0°; C2-C3-C4-C5 -177°; C4-C5-C6-C7 41° | 0.00 |
| 2 | H12-O1-C2-C3 -178°; C2-C3-C4-C5 177°; C4-C5-C6-C7 142° | 1.18 |
| 3 | H12-O1-C2-C3 1°; C2-C3-C4-C5 37°; C4-C5-C6-C7 -137° | 4.13 |
| 4 | H12-O1-C2-C3 178°; C2-C3-C4-C5 -39°; C4-C5-C6-C7 139° | 4.76 |
| 5 | H12-O1-C2-C3 -177°; C2-C3-C4-C5 38°; C4-C5-C6-C7 47° | 4.78 |